Computed positions (Å), a relaxed molecule. Atoms in the order of the SMILES, hydrogens last

N#C[C@H](Cc1ccco1)c1ccc(F)cc1

atom	x (Å)	y (Å)	z (Å)
N1	0.44	-3.06	2.85
C2	0.08	-2.35	2.01
C3	-0.32	-1.46	0.92
C4	0.37	-1.92	-0.39
C5	-0.08	-1.12	-1.55
C6	0.54	-0.26	-2.39
C7	-0.47	0.23	-3.29
C8	-1.62	-0.38	-2.92
O9	-1.40	-1.21	-1.86
C10	-0.02	-0.01	1.24
C11	-0.84	0.98	0.71
C12	-0.56	2.32	0.92
C13	0.57	2.65	1.66
F14	0.85	3.94	1.87
C15	1.41	1.69	2.19
C16	1.10	0.35	1.98
H17	-1.40	-1.58	0.79
H18	0.17	-2.98	-0.54
H19	1.45	-1.80	-0.28
H20	1.58	0.01	-2.37
H21	-0.34	0.93	-4.09
H22	-2.63	-0.34	-3.29
H23	-1.72	0.71	0.13
H24	-1.18	3.11	0.53
H25	2.27	1.99	2.77
H26	1.74	-0.42	2.40